**Calculated vibrations (isolated molecules, harmonic)**

OB(O)[C@H]1CC[C@@H]1Cl, C4H8BClO2:

Frequencies (harmonic, cm-1): 39, 83, 136, 209, 239, 361, 372, 476, 544, 565, 597, 652, 736, 781, 879, 928, 959, 989, 1017, 1032, 1045, 1094, 1109, 1196, 1214, 1249, 1254, 1265, 1304, 1314, 1413, 1438, 1490, 1510, 3042, 3076, 3081, 3097, 3136, 3149, 3846, 3848
Zero-point energy: 334 kJ/mol
Entropy at 298.15 K (vibrations below 60 cm^-1 counted as 60): 381.9 J/(mol K)
Rotational constants (GHz): 2.386, 1.242, 0.853

CC(C)(C)[C@]12CCO[C@H]1NCN[C@H]2CN, C11H23N3O:

Frequencies (harmonic, cm-1): 60, 89, 110, 167, 169, 196, 212, 236, 242, 251, 272, 302, 308, 318, 333, 342, 350, 363, 410, 423, 466, 500, 525, 549, 568, 655, 688, 756, 775, 823, 846, 855, 890, 915, 945, 948, 950, 953, 956, 964, 978, 1023, 1037, 1039, 1065, 1088, 1093, 1100, 1139, 1150, 1168, 1177, 1213, 1220, 1238, 1245, 1265, 1269, 1289, 1304, 1317, 1338, 1355, 1369, 1386, 1392, 1395, 1403, 1408, 1412, 1436, 1442, 1484, 1488, 1492, 1494, 1495, 1506, 1514, 1518, 1521, 1525, 1528, 1552, 1667, 3000, 3022, 3028, 3033, 3035, 3040, 3049, 3052, 3073, 3083, 3090, 3099, 3105, 3110, 3112, 3118, 3119, 3134, 3138, 3488, 3520, 3569, 3572
Zero-point energy: 914 kJ/mol
Entropy at 298.15 K (vibrations below 60 cm^-1 counted as 60): 497.4 J/(mol K)
Rotational constants (GHz): 0.696, 0.622, 0.517

CC(C)(C)[C@]12CCO[C@H]1NCN[C@@H]2CN, C11H23N3O:

Frequencies (harmonic, cm-1): 93, 103, 120, 156, 170, 202, 210, 241, 261, 284, 290, 302, 322, 328, 349, 360, 364, 399, 405, 425, 469, 506, 536, 552, 617, 649, 714, 721, 806, 833, 840, 863, 904, 920, 946, 949, 957, 960, 961, 988, 999, 1035, 1039, 1045, 1061, 1070, 1102, 1117, 1142, 1148, 1176, 1189, 1210, 1226, 1236, 1245, 1254, 1264, 1280, 1290, 1320, 1332, 1349, 1364, 1374, 1391, 1398, 1403, 1410, 1431, 1435, 1447, 1486, 1489, 1494, 1500, 1504, 1509, 1519, 1520, 1521, 1534, 1539, 1545, 1646, 2989, 3025, 3030, 3033, 3035, 3042, 3042, 3065, 3069, 3074, 3082, 3098, 3102, 3102, 3108, 3116, 3120, 3126, 3148, 3498, 3527, 3546, 3589
Zero-point energy: 916 kJ/mol
Entropy at 298.15 K (vibrations below 60 cm^-1 counted as 60): 487.4 J/(mol K)
Rotational constants (GHz): 0.676, 0.631, 0.527